# Reaction enthalpies from bond strengths, calculated (gas phase, 298.15 K, bond dissociation enthalpies in kJ/mol, ±2 kJ/mol)

C1=CC(Cc2ccccc2)CC1 + hydrogen peroxide (OO) → water (O) + OC1CC=CC1Cc1ccccc1: ΔH -271.7 kJ/mol
  broken: H-C in C1=CC(Cc2ccccc2)CC1 406.2, O-O in hydrogen peroxide (OO) 209.5
  formed: H-O in water (O) 496.4, C-O in OC1CC=CC1Cc1ccccc1 391.0